Calculated positions (Å) and forces (eV/Å, ±0.009), one bond to hydrogen stretched or pressed. Atoms in the order of the SMILES, hydrogens last

| molecule | bond | relaxed length (Å) | length (Å) | force on H, away from its neighbour (eV/Å) | energy above the relaxed shape (eV) |
| --- | --- | --- | --- | --- | --- |
| C=CO[C@@H](Br)/C=C\C(C)(C)C | C6–H16 | 1.084 | 1.300 | -4.137 | 0.549 |
| CC#C[C@H]1CC[C@H]([N+](=O)[O-])CC1 | C1–H15 | 1.088 | 1.000 | 3.767 | 0.151 |

# C=CO[C@@H](Br)/C=C\C(C)(C)C

| atom | x (Å) | y (Å) | z (Å) | Fx (eV/Å) | Fy (eV/Å) | Fz (eV/Å) |
| --- | --- | --- | --- | --- | --- | --- |
| C1 | 0.081 | -3.277 | 2.377 | 0.003 | 0.022 | -0.012 |
| C2 | 1.328 | -2.865 | 2.166 | -0.004 | -0.012 | 0.008 |
| O3 | 1.743 | -1.650 | 1.698 | -0.043 | -0.039 | 0.012 |
| C4 | 0.777 | -0.753 | 1.281 | 0.280 | 0.059 | 0.131 |
| Br5 | -0.098 | 0.111 | 2.866 | 0.007 | -0.003 | -0.025 |
| C6 | 1.452 | 0.304 | 0.488 | 3.490 | 0.582 | 1.024 |
| C7 | 0.969 | 1.057 | -0.505 | 0.235 | 0.044 | 0.052 |
| C8 | -0.393 | 1.174 | -1.144 | -0.035 | -0.012 | 0.018 |
| C9 | -1.380 | 0.063 | -0.802 | -0.024 | 0.026 | -0.008 |
| C10 | -0.191 | 1.203 | -2.663 | 0.016 | 0.000 | -0.014 |
| C11 | -0.981 | 2.517 | -0.694 | 0.027 | -0.002 | 0.011 |
| H12 | -0.789 | -2.656 | 2.234 | 0.007 | -0.007 | 0.001 |
| H13 | -0.064 | -4.282 | 2.738 | -0.004 | -0.011 | 0.005 |
| H14 | 2.187 | -3.490 | 2.358 | -0.008 | 0.009 | -0.007 |
| H15 | -0.045 | -1.255 | 0.789 | 0.007 | 0.017 | -0.045 |
| H16 | 2.682 | 0.496 | 0.863 | -3.921 | -0.639 | -1.155 |
| H17 | 1.677 | 1.773 | -0.913 | -0.017 | 0.005 | -0.011 |
| H18 | -2.309 | 0.235 | -1.348 | 0.007 | -0.002 | 0.007 |
| H19 | -1.002 | -0.915 | -1.101 | 0.010 | -0.018 | -0.007 |
| H20 | -1.623 | 0.050 | 0.260 | -0.002 | -0.001 | 0.003 |
| H21 | 0.492 | 2.004 | -2.950 | -0.014 | -0.011 | 0.005 |
| H22 | 0.224 | 0.259 | -3.019 | -0.006 | 0.006 | 0.003 |
| H23 | -1.143 | 1.372 | -3.166 | 0.011 | -0.005 | 0.010 |
| H24 | -1.938 | 2.691 | -1.187 | -0.007 | 0.000 | -0.006 |
| H25 | -0.312 | 3.340 | -0.948 | -0.011 | -0.006 | 0.002 |
| H26 | -1.138 | 2.525 | 0.385 | -0.004 | 0.000 | -0.003 |

# CC#C[C@H]1CC[C@H]([N+](=O)[O-])CC1

| atom | x (Å) | y (Å) | z (Å) | Fx (eV/Å) | Fy (eV/Å) | Fz (eV/Å) |
| --- | --- | --- | --- | --- | --- | --- |
| C1 | -2.498 | -3.640 | 1.516 | 3.343 | -0.561 | -1.011 |
| C2 | -1.885 | -2.389 | 1.076 | 0.096 | 0.048 | -0.046 |
| C3 | -1.384 | -1.353 | 0.713 | -0.017 | -0.032 | 0.017 |
| C4 | -0.741 | -0.117 | 0.266 | -0.023 | -0.007 | -0.004 |
| C5 | 0.462 | 0.229 | 1.149 | 0.020 | 0.030 | 0.014 |
| C6 | 1.137 | 1.515 | 0.683 | -0.021 | -0.003 | 0.000 |
| C7 | 1.553 | 1.378 | -0.772 | 0.008 | 0.015 | 0.002 |
| N8 | 2.196 | 2.656 | -1.230 | 0.009 | -0.022 | 0.006 |
| O9 | 3.353 | 2.600 | -1.619 | -0.006 | 0.005 | -0.001 |
| O10 | 1.518 | 3.671 | -1.184 | -0.006 | 0.012 | -0.005 |
| C11 | 0.367 | 1.064 | -1.669 | -0.003 | 0.021 | -0.014 |
| C12 | -0.308 | -0.221 | -1.200 | -0.004 | -0.001 | -0.007 |
| H13 | -1.948 | -4.064 | 2.354 | 0.067 | -0.017 | -0.028 |
| H14 | -2.503 | -4.370 | 0.709 | 0.073 | -0.020 | -0.023 |
| H15 | -3.443 | -3.488 | 1.807 | -3.558 | 0.578 | 1.093 |
| H16 | -1.467 | 0.700 | 0.347 | 0.007 | -0.002 | 0.001 |
| H17 | 1.171 | -0.601 | 1.114 | 0.004 | -0.010 | -0.002 |
| H18 | 0.143 | 0.332 | 2.186 | -0.004 | -0.001 | -0.007 |
| H19 | 2.008 | 1.736 | 1.300 | 0.000 | -0.001 | 0.004 |
| H20 | 0.447 | 2.357 | 0.767 | 0.006 | -0.006 | 0.002 |
| H21 | 2.335 | 0.630 | -0.884 | 0.004 | -0.011 | -0.007 |
| H22 | 0.698 | 0.966 | -2.704 | -0.003 | 0.002 | 0.010 |
| H23 | -0.334 | 1.900 | -1.621 | 0.012 | -0.018 | 0.001 |
| H24 | -1.173 | -0.436 | -1.826 | -0.006 | -0.001 | -0.001 |
| H25 | 0.378 | -1.066 | -1.303 | 0.002 | 0.002 | 0.004 |